**Calculated tautomers (isolated molecules, 298.15 K, ±0.7 kcal/mol)**

| tautomer A | tautomer B | ΔH (A to B) (kcal/mol) | ΔG (A to B) (kcal/mol) |
| --- | --- | --- | --- |
| CC(=O)C1CC(F)C1 | C=C(O)C1CC(F)C1 | 11.1 | 11.9 |
| CC(=O)C1CC(F)C1 | CC(O)=C1CC(F)C1 | 11.5 | 11.7 |
| CC(=O)C1CC(S(C)(=O)=O)Cc2cnncc21 | CC(=O)C1=C2C=NNC=C2CC(S(C)(=O)=O)C1 | 6.5 | 6.3 |
| CC(=O)C1CC(S(C)(=O)=O)Cc2cnncc21 | CC(O)=C1CC(S(C)(=O)=O)Cc2cnncc21 | 8.5 | 8.7 |
| CC(=O)C1CC(S(C)(=O)=O)Cc2cnncc21 | C=C(O)C1CC(S(C)(=O)=O)Cc2cnncc21 | 11.4 | 11.7 |
| CC(=O)C1CC(S(C)(=O)=O)Cc2cnncc21 | C=C(O)C1=C2C=NNC=C2CC(S(C)(=O)=O)C1 | 19.4 | 19.1 |